Conformers, computed (isolated molecules, atoms numbered as in the SMILES, hydrogens last, machine-learned potential, ±0.4 kJ/mol)

**CC/N=C/C=C\CC(=O)O**

{"conformer": "1", "shape": "C1-C2-N3-C4 120°; N3-C4-C5-C6 -30°; C5-C6-C7-C8 94°; C6-C7-C8-O9 104°; C7-C8-O10-H21 0°; hydrogen bond O10-H···N3 1.76 Å", "relative_energy_kj_per_mol": 0.00}
{"conformer": "2", "shape": "C1-C2-N3-C4 119°; N3-C4-C5-C6 31°; C5-C6-C7-C8 -95°; C6-C7-C8-O9 -104°; C7-C8-O10-H21 0°; hydrogen bond O10-H···N3 1.76 Å", "relative_energy_kj_per_mol": 0.00}
{"conformer": "3", "shape": "C1-C2-N3-C4 -121°; N3-C4-C5-C6 -180°; C5-C6-C7-C8 -139°; C6-C7-C8-O9 -11°; C7-C8-O10-H21 178°", "relative_energy_kj_per_mol": 13.59}
{"conformer": "4", "shape": "C1-C2-N3-C4 -120°; N3-C4-C5-C6 -178°; C5-C6-C7-C8 -98°; C6-C7-C8-O9 110°; C7-C8-O10-H21 178°", "relative_energy_kj_per_mol": 14.73}

**CS[C@@H]1C=C[C@H]([Si](C)(C)C)C=C1**

{"conformer": "1", "shape": "C1-S2-C3-C4 63°; C5-C6-Si7-C8 57°", "relative_energy_kj_per_mol": 0.00}
{"conformer": "2", "shape": "C1-S2-C3-C4 -74°; C5-C6-Si7-C8 -63°", "relative_energy_kj_per_mol": 3.23}

**N#C[C@]1(COc2nnn[nH]2)C[C@H](NC(=O)c2cnn[nH]2)SCN1**

{"conformer": "1", "shape": "C2-C3-C4-O5 -172°; C3-C4-O5-C6 149°; C4-O5-C6-N7 31°; C11-C12-N13-C14 108°; C12-N13-C14-O15 -4°; hydrogen bond N10-H···O15 1.92 Å", "relative_energy_kj_per_mol": 0.00}
{"conformer": "2", "shape": "C2-C3-C4-O5 54°; C3-C4-O5-C6 177°; C4-O5-C6-N7 -3°; C11-C12-N13-C14 70°; C12-N13-C14-O15 -1°; C2 on C3 axial; C4 on C3 equatorial; N13 on C12 axial", "relative_energy_kj_per_mol": 2.67}
{"conformer": "3", "shape": "C2-C3-C4-O5 53°; C3-C4-O5-C6 179°; C4-O5-C6-N7 -4°; C11-C12-N13-C14 73°; C12-N13-C14-O15 3°; C2 on C3 axial; C4 on C3 equatorial; N13 on C12 axial; hydrogen bond N20-H···N1 2.14 Å", "relative_energy_kj_per_mol": 5.60}
{"conformer": "4", "shape": "C2-C3-C4-O5 59°; C3-C4-O5-C6 179°; C4-O5-C6-N7 -6°; C11-C12-N13-C14 73°; C12-N13-C14-O15 5°", "relative_energy_kj_per_mol": 13.25}
{"conformer": "5", "shape": "C2-C3-C4-O5 63°; C3-C4-O5-C6 173°; C4-O5-C6-N7 -6°; C11-C12-N13-C14 85°; C12-N13-C14-O15 3°; C2 on C3 equatorial; C4 on C3 axial; N13 on C12 equatorial", "relative_energy_kj_per_mol": 18.78}

**N#C[C@]1(COc2nnn[nH]2)C[C@@H](NC(=O)c2cnn[nH]2)SCN1**

{"conformer": "1", "shape": "C2-C3-C4-O5 54°; C3-C4-O5-C6 176°; C4-O5-C6-N7 -4°; C11-C12-N13-C14 -83°; C12-N13-C14-O15 -2°; C2 on C3 axial; C4 on C3 equatorial; N13 on C12 equatorial", "relative_energy_kj_per_mol": 0.00}
{"conformer": "2", "shape": "C2-C3-C4-O5 -60°; C3-C4-O5-C6 -103°; C4-O5-C6-N7 -1°; C11-C12-N13-C14 57°; C12-N13-C14-O15 -8°; C2 on C3 axial; C4 on C3 equatorial; N13 on C12 equatorial", "relative_energy_kj_per_mol": 1.71}
{"conformer": "3", "shape": "C2-C3-C4-O5 65°; C3-C4-O5-C6 93°; C4-O5-C6-N7 14°; C11-C12-N13-C14 -80°; C12-N13-C14-O15 1°", "relative_energy_kj_per_mol": 5.09}
{"conformer": "4", "shape": "C2-C3-C4-O5 61°; C3-C4-O5-C6 92°; C4-O5-C6-N7 5°; C11-C12-N13-C14 -76°; C12-N13-C14-O15 6°; C2 on C3 axial; C4 on C3 equatorial; N13 on C12 equatorial", "relative_energy_kj_per_mol": 9.05}

**COC(=O)[C@H]1C[C@H](C#N)CO1**

{"conformer": "1", "shape": "C1-O2-C3-O4 1°; O2-C3-C5-C6 95°", "relative_energy_kj_per_mol": 0.00}
{"conformer": "2", "shape": "C1-O2-C3-O4 -2°; O2-C3-C5-C6 157°", "relative_energy_kj_per_mol": 2.62}
{"conformer": "3", "shape": "C1-O2-C3-O4 0°; O2-C3-C5-C6 91°", "relative_energy_kj_per_mol": 2.95}
{"conformer": "4", "shape": "C1-O2-C3-O4 1°; O2-C3-C5-C6 -88°", "relative_energy_kj_per_mol": 3.70}
{"conformer": "5", "shape": "C1-O2-C3-O4 0°; O2-C3-C5-C6 -148°", "relative_energy_kj_per_mol": 7.63}

**COC(=O)[C@H]1C[C@@H](C#N)CO1**

{"conformer": "1", "shape": "C1-O2-C3-O4 1°; O2-C3-C5-C6 83°", "relative_energy_kj_per_mol": 0.00}
{"conformer": "2", "shape": "C1-O2-C3-O4 -5°; O2-C3-C5-C6 -105°", "relative_energy_kj_per_mol": 0.59}
{"conformer": "3", "shape": "C1-O2-C3-O4 1°; O2-C3-C5-C6 -82°", "relative_energy_kj_per_mol": 1.57}
{"conformer": "4", "shape": "C1-O2-C3-O4 2°; O2-C3-C5-C6 67°", "relative_energy_kj_per_mol": 1.63}